**Geometry and vibrations, computed (gas phase, Å, at the energy minimum)**

CC(=O)/C=C/C=C\C=C\[SiH3], C8H12OSi

22
CC(=O)/C=C/C=C\C=C\[SiH3] C8H12OSi
H 4.0009 2.2317 -0.4642
C -1.7258 -0.4619 0.3960
H -1.1148 0.4211 0.5476
O 4.5423 0.0432 -1.5128
H -1.7594 -2.4625 -0.4050
H -2.7391 2.0740 1.7650
C 3.4393 0.2709 -1.0502
H 2.2932 2.0860 -0.9333
C -3.0012 -0.4528 0.8320
Si -3.7591 1.0099 1.6802
H -3.5896 -1.3521 0.6668
C 3.1194 1.6012 -0.4138
C 0.1511 -1.6716 -0.7250
H -4.2117 0.6535 3.0395
H 0.8635 0.3107 -0.1687
C 1.1439 -0.6242 -0.6363
H 2.7032 -1.6938 -1.5851
H 2.8246 1.4674 0.6268
C 2.3946 -0.7691 -1.1123
C -1.1191 -1.5987 -0.2686
H -4.9272 1.5056 0.9257
H 0.4712 -2.5887 -1.2045

Vibrational wavenumbers, cm⁻¹: 38, 52, 80, 107, 138, 142, 158, 189, 198, 263, 292, 370, 413, 498, 529, 572, 610, 649, 688, 776, 815, 844, 856, 880, 946, 954, 974, 974, 1002, 1010, 1027, 1045, 1047, 1159, 1216, 1268, 1285, 1289, 1315, 1358, 1398, 1438, 1479, 1489, 1594, 1649, 1669, 1729, 2248, 2249, 2254, 3048, 3119, 3121, 3149, 3158, 3166, 3173, 3174, 3189
Zero-point energy: 108.0 kcal/mol
Entropy at 298.15 K (vibrations below 60 cm^-1 counted as 60): 465.6 J/(mol K)
Rotational constants (GHz): 2.464, 0.338, 0.299

N#Cc1c(C(F)(F)F)ccc(Cl)c1CO, C9H5ClF3NO

20
N#Cc1c(C(F)(F)F)ccc(Cl)c1CO C9H5ClF3NO
F -0.6108 1.8925 -2.7605
C -1.4569 -1.4507 1.3307
C 1.7923 0.4226 -0.8209
H 2.6069 0.8897 -1.3509
C 2.0263 -0.6961 -0.0319
F -0.2266 3.1664 -1.0685
C -0.5468 0.3328 -0.2395
H 3.0189 -1.1099 0.0593
H -0.6293 -1.7185 3.0656
C -0.3355 -0.7961 0.5619
H -1.4563 -2.5220 1.1193
Cl 1.2984 -2.6762 1.6194
H -2.4113 -1.0421 1.0130
N -2.9624 1.2596 -0.4308
C 0.5128 0.9399 -0.9290
O -1.3610 -1.2017 2.7197
F 1.3880 2.5811 -2.3639
C 0.2629 2.1541 -1.7863
C 0.9700 -1.2842 0.6427
C -1.8796 0.8588 -0.3493

Vibrational wavenumbers, cm⁻¹: 43, 61, 79, 96, 130, 158, 171, 206, 258, 276, 325, 334, 367, 378, 413, 431, 466, 518, 534, 575, 589, 608, 662, 690, 752, 798, 838, 854, 921, 984, 989, 1075, 1135, 1154, 1202, 1207, 1215, 1223, 1251, 1321, 1355, 1386, 1427, 1451, 1501, 1514, 1623, 1635, 2284, 3046, 3142, 3216, 3235, 3826
Zero-point energy: 80.0 kcal/mol
Entropy at 298.15 K (vibrations below 60 cm^-1 counted as 60): 487.1 J/(mol K)
Rotational constants (GHz): 0.930, 0.367, 0.282